A relaxed molecule, calculated positions (Å). Atoms in the order of the SMILES, hydrogens last

COC(=O)CC(=C=O)C(C)(C)C

26
COC(=O)CC(=C=O)C(C)(C)C
C -3.474 -0.472 -1.941
O -2.083 -0.139 -2.021
C -1.614 0.547 -0.966
O -2.285 0.847 -0.015
C -0.158 0.916 -1.174
C 0.625 1.030 0.104
C 0.755 2.219 0.650
O 0.882 3.277 1.124
C 1.213 -0.198 0.791
C 0.123 -1.257 0.976
C 2.339 -0.776 -0.069
C 1.777 0.182 2.158
H -3.666 -1.076 -1.059
H -4.075 0.432 -1.889
H -3.693 -1.028 -2.844
H -0.163 1.864 -1.713
H 0.295 0.186 -1.843
H 0.541 -2.131 1.479
H -0.701 -0.867 1.572
H -0.275 -1.591 0.016
H 1.980 -1.058 -1.059
H 3.143 -0.050 -0.191
H 2.748 -1.672 0.401
H 2.568 0.928 2.065
H 0.997 0.583 2.806
H 2.202 -0.697 2.641

Double bonds: C3=O4, C6=C7, C7=O8